# Enthalpies of isomers (calculated, isolated molecules, 298.15 K)

## C6H10O3 (±0.008 eV)

isomer: relative enthalpy (eV)
C=C(C)[C@H](O)[C@H](O)C=O: 0.011
C=C(C)[C@H](O)[C@@H](O)C=O: 0.000

## C17H19NOS (±0.04 eV)

C(/Cc1ccccc1C[C@H]1CCOC1)=N\c1ccsc1: 1.763
O=C(NCSC1CCCC1)c1cccc2ccccc12: 0.000